Bonds broken and formed, computed (isolated molecules, 298.15 K, bond dissociation enthalpies in kJ/mol, machine-learned potential, ±3 kJ/mol)

CS(=O)(=O)CNS(=O)(=O)c1cccc(C(=O)O)c1 + ClCl -> Cl + CS(=O)(=O)C(Cl)NS(=O)(=O)c1cccc(C(=O)O)c1; broken H-C in CS(=O)(=O)CNS(=O)(=O)c1cccc(C(=O)O)c1 391, Cl-Cl in ClCl 242; formed H-Cl in Cl 431, C-Cl in CS(=O)(=O)C(Cl)NS(=O)(=O)c1cccc(C(=O)O)c1 311; ΔH 633 - 742 = -109 kJ/mol